Calculated reaction energies (isolated molecules, 298.15 K, from a machine-learned potential, ±0.8 kcal/mol)

{"reaction": "C[N+]([O-])=Cc1ccncc1 + O[N+](=O)[O-] ⇌ C[N+]([O-])=Cc1ccnc([N+](=O)[O-])c1 + O", "delta_h_kcal_per_mol": -29.0}
{"reaction": "C[N+]([O-])=Cc1ccncc1 + ClCl ⇌ C[N+]([O-])=Cc1ccncc1Cl + Cl", "delta_h_kcal_per_mol": -28.5}
{"reaction": "CC(C)c1cc2ccccc2[nH]1 + O[N+](=O)[O-] ⇌ CC(C)c1cc2ccc([N+](=O)[O-])cc2[nH]1 + O", "delta_h_kcal_per_mol": -32.8}
{"reaction": "CC(C)c1cc2ccccc2[nH]1 + ClCl ⇌ CC(C)c1cc2ccc(Cl)cc2[nH]1 + Cl", "delta_h_kcal_per_mol": -29.7}